**Vibrations of C/N=C(\CO)OC, C4H9NO2 (calculated, gas phase, harmonic)**

Frequencies (harmonic, cm-1): 45, 90, 146, 181, 224, 237, 282, 303, 376, 523, 578, 636, 792, 1023, 1070, 1091, 1111, 1119, 1165, 1187, 1230, 1264, 1328, 1338, 1437, 1457, 1480, 1489, 1500, 1507, 1510, 1524, 1744, 2999, 3013, 3063, 3073, 3089, 3133, 3144, 3174, 3826
Zero-point energy: 85.1 kcal/mol
Entropy at 298.15 K (vibrations below 60 cm^-1 counted as 60): 380.4 J/(mol K)
Rotational constants (GHz): 2.811, 2.610, 1.395